Electron affinities of radicals (computed, isolated molecules, 298.15 K, ±2 kJ/mol)

radical	anion	electron affinity (kJ/mol)
C=C(C)CC(=N)C[NH]	C=C(C)CC(=N)C[NH-]	125.1
[CH2]C(=O)NN1C=CC=CC1	[CH2-]C(=O)NN1C=CC=CC1	187.3
CC(=O)[N]N1C=CC=CC1	CC(=O)[N-]N1C=CC=CC1	197.0
[O]C(c1ccc2nccc(C(F)F)c2c1)c1nnon1	[O-]C(c1ccc2nccc(C(F)F)c2c1)c1nnon1	332.8